Bond dissociation enthalpies (computed, gas phase, 298.15 K, from a machine-learned potential, ±2 kJ/mol):

CN(C)c1ccc2ccc(S)cc2n1:

bond  radicals formed                   bond dissociation enthalpy (kJ/mol)
C-N   [CH3] + C[N]c1ccc2ccc(S)cc2n1     313.0
C-N   C[N]C + Sc1ccc2cc[c]nc2c1         402.5
C-S   CN(C)c1ccc2cc[c]cc2n1 + [SH]      368.5
C-H   [CH2]N(C)c1ccc2ccc(S)cc2n1 + [H]  378.1
C-H   CN(C)c1[c]cc2ccc(S)cc2n1 + [H]    463.3
C-H   CN(C)c1c[c]c2ccc(S)cc2n1 + [H]    469.8
C-H   CN(C)c1ccc2[c]cc(S)cc2n1 + [H]    471.2
C-H   CN(C)c1ccc2c[c]c(S)cc2n1 + [H]    475.1
S-H   CN(C)c1ccc2ccc([S])cc2n1 + [H]    337.0
C-H   CN(C)c1ccc2ccc(S)[c]c2n1 + [H]    480.1

CN(C)c1ccc2ccc(S)nc2c1:

bond  radicals formed                   bond dissociation enthalpy (kJ/mol)
C-N   [CH3] + C[N]c1ccc2ccc(S)nc2c1     293.3
C-N   C[N]C + Sc1ccc2cc[c]cc2n1         400.5
C-S   CN(C)c1ccc2cc[c]nc2c1 + [SH]      353.3
C-H   [CH2]N(C)c1ccc2ccc(S)nc2c1 + [H]  376.7
C-H   CN(C)c1[c]cc2ccc(S)nc2c1 + [H]    465.2
C-H   CN(C)c1c[c]c2ccc(S)nc2c1 + [H]    471.2
C-H   CN(C)c1ccc2[c]cc(S)nc2c1 + [H]    470.1
C-H   CN(C)c1ccc2c[c]c(S)nc2c1 + [H]    476.1
S-H   CN(C)c1ccc2ccc([S])nc2c1 + [H]    362.3
C-H   CN(C)c1[c]c2nc(S)ccc2cc1 + [H]    477.2